Molecules relaxed and distorted: calculated positions (Å); atoms in the order of the SMILES, hydrogens last

# C#CCC(=N)CN(C)C

Relaxed:
C1: at (0.79, 2.97, -2.81)
C2: at (0.71, 1.90, -2.25)
C3: at (0.62, 0.65, -1.51)
C4: at (0.82, 0.81, -0.02)
N5: at (1.09, 1.90, 0.59)
C6: at (0.71, -0.46, 0.78)
N7: at (-0.54, -1.16, 0.51)
C8: at (-0.51, -2.48, 1.11)
C9: at (-1.66, -0.40, 1.02)
H10: at (0.85, 3.90, -3.32)
H11: at (1.36, -0.06, -1.89)
H12: at (-0.35, 0.17, -1.68)
H13: at (1.16, 2.67, -0.09)
H14: at (0.83, -0.21, 1.84)
H15: at (1.53, -1.12, 0.49)
H16: at (0.31, -3.06, 0.70)
H17: at (-1.44, -3.00, 0.88)
H18: at (-0.40, -2.44, 2.20)
H19: at (-2.59, -0.92, 0.79)
H20: at (-1.70, 0.59, 0.55)
H21: at (-1.60, -0.25, 2.11)

4.14 eV higher:
C1: at (0.70, 2.93, -2.86)
C2: at (0.79, 1.75, -2.32)
C3: at (0.47, 0.59, -1.44)
C4: at (0.73, 0.85, 0.09)
N5: at (1.11, 1.88, 0.65)
C6: at (0.75, -0.56, 0.72)
N7: at (-0.49, -1.24, 0.42)
C8: at (-0.58, -2.37, 1.14)
C9: at (-1.62, -0.38, 1.02)
H10: at (0.86, 3.77, -3.28)
H11: at (1.44, 0.06, -2.01)
H12: at (-0.44, 0.21, -1.69)
H13: at (1.16, 2.77, -0.02)
H14: at (0.93, -0.26, 1.63)
H15: at (1.55, -1.26, 0.42)
H16: at (0.27, -3.17, 0.67)
H17: at (-1.57, -3.00, 1.12)
H18: at (-0.47, -2.54, 2.20)
H19: at (-2.62, -0.95, 0.84)
H20: at (-1.75, 0.58, 0.45)
H21: at (-1.56, -0.32, 2.07)

# C=C/C=C\C(=O)OCc1ccncc1

Relaxed:
C1: at (-3.29, -0.34, -3.76)
C2: at (-2.63, -0.21, -2.61)
C3: at (-2.30, 1.10, -2.08)
C4: at (-1.65, 1.40, -0.94)
C5: at (-1.15, 0.40, 0.03)
O6: at (-1.21, -0.80, -0.07)
O7: at (-0.60, 1.04, 1.08)
C8: at (-0.05, 0.18, 2.10)
C9: at (1.37, -0.19, 1.79)
C10: at (2.42, 0.64, 2.16)
C11: at (3.72, 0.27, 1.85)
N12: at (4.03, -0.86, 1.20)
C13: at (3.01, -1.65, 0.85)
C14: at (1.68, -1.37, 1.12)
H15: at (-3.54, -1.31, -4.16)
H16: at (-3.59, 0.53, -4.34)
H17: at (-2.32, -1.08, -2.04)
H18: at (-2.62, 1.94, -2.69)
H19: at (-1.48, 2.43, -0.67)
H20: at (-0.68, -0.71, 2.20)
H21: at (-0.10, 0.77, 3.01)
H22: at (2.23, 1.57, 2.69)
H23: at (4.55, 0.90, 2.13)
H24: at (3.28, -2.57, 0.33)
H25: at (0.90, -2.04, 0.80)

0.31 eV higher:
C1: at (-3.29, -0.34, -3.76)
C2: at (-2.63, -0.21, -2.61)
C3: at (-2.30, 1.10, -2.08)
C4: at (-1.65, 1.40, -0.94)
C5: at (-1.15, 0.40, 0.03)
O6: at (-1.21, -0.80, -0.07)
O7: at (-0.60, 1.04, 1.08)
C8: at (-0.05, 0.12, 2.01)
C9: at (1.37, -0.19, 1.79)
C10: at (2.42, 0.64, 2.16)
C11: at (3.72, 0.27, 1.85)
N12: at (4.03, -0.86, 1.20)
C13: at (3.01, -1.65, 0.85)
C14: at (1.68, -1.37, 1.12)
H15: at (-3.54, -1.31, -4.16)
H16: at (-3.59, 0.53, -4.34)
H17: at (-2.32, -1.08, -2.04)
H18: at (-2.62, 1.94, -2.69)
H19: at (-1.48, 2.43, -0.67)
H20: at (-0.68, -0.71, 2.20)
H21: at (-0.10, 0.77, 3.01)
H22: at (2.23, 1.57, 2.69)
H23: at (4.55, 0.90, 2.13)
H24: at (3.28, -2.57, 0.33)
H25: at (0.90, -2.04, 0.80)

# OB(O)c1ccc(CF)[nH]1

Relaxed:
O1: at (-0.68, 2.83, 1.59)
B2: at (-1.08, 1.81, 0.78)
O3: at (-2.34, 1.67, 0.25)
C4: at (-0.06, 0.71, 0.41)
C5: at (1.27, 0.53, 0.76)
C6: at (1.72, -0.66, 0.15)
C7: at (0.66, -1.18, -0.57)
C8: at (0.57, -2.41, -1.39)
F9: at (-0.23, -3.37, -0.78)
N10: at (-0.40, -0.34, -0.41)
H11: at (-1.35, 3.48, 1.79)
H12: at (-2.97, 2.36, 0.49)
H13: at (1.83, 1.19, 1.39)
H14: at (2.70, -1.10, 0.21)
H15: at (1.56, -2.83, -1.53)
H16: at (0.13, -2.21, -2.37)
H17: at (-1.32, -0.48, -0.78)

3.32 eV higher:
O1: at (-0.70, 2.92, 1.69)
B2: at (-1.12, 1.84, 0.82)
O3: at (-2.29, 1.66, 0.32)
C4: at (0.00, 0.70, 0.37)
C5: at (1.31, 0.58, 0.80)
C6: at (1.78, -0.78, 0.22)
C7: at (0.69, -1.09, -0.60)
C8: at (0.49, -2.45, -1.42)
F9: at (-0.31, -3.48, -0.79)
N10: at (-0.48, -0.35, -0.43)
H11: at (-1.46, 3.38, 1.92)
H12: at (-3.00, 2.34, 0.43)
H13: at (1.84, 1.14, 1.35)
H14: at (2.60, -1.15, 0.24)
H15: at (1.43, -2.71, -1.50)
H16: at (0.10, -2.23, -2.41)
H17: at (-1.37, -0.44, -0.81)

# CC(=O)O[C@@H](F)COc1ccccc1

Relaxed:
C1: at (-2.86, 3.33, 0.52)
C2: at (-2.87, 2.15, -0.39)
O3: at (-3.83, 1.57, -0.80)
O4: at (-1.58, 1.80, -0.72)
C5: at (-1.44, 0.74, -1.61)
F6: at (-1.47, 1.24, -2.89)
C7: at (-0.10, 0.10, -1.39)
O8: at (-0.18, -0.57, -0.15)
C9: at (0.95, -1.19, 0.30)
C10: at (2.15, -1.22, -0.39)
C11: at (3.24, -1.88, 0.17)
C12: at (3.14, -2.51, 1.40)
C13: at (1.92, -2.48, 2.08)
C14: at (0.83, -1.82, 1.54)
H15: at (-2.23, 3.12, 1.39)
H16: at (-2.44, 4.18, 0.00)
H17: at (-3.88, 3.55, 0.83)
H18: at (-2.27, 0.04, -1.51)
H19: at (0.11, -0.59, -2.20)
H20: at (0.67, 0.88, -1.37)
H21: at (2.26, -0.74, -1.35)
H22: at (4.18, -1.91, -0.37)
H23: at (3.99, -3.03, 1.82)
H24: at (1.83, -2.97, 3.04)
H25: at (-0.12, -1.79, 2.05)

5.23 eV higher:
C1: at (-2.78, 3.20, 0.47)
C2: at (-2.79, 2.14, -0.39)
O3: at (-3.80, 1.65, -0.91)
O4: at (-1.60, 1.84, -0.75)
C5: at (-1.54, 0.59, -1.64)
F6: at (-1.50, 1.27, -2.81)
C7: at (-0.16, 0.07, -1.44)
O8: at (-0.27, -0.58, -0.16)
C9: at (0.93, -1.10, 0.31)
C10: at (2.02, -1.32, -0.41)
C11: at (3.30, -1.91, 0.10)
C12: at (3.12, -2.48, 1.36)
C13: at (1.97, -2.54, 2.06)
C14: at (0.91, -1.85, 1.57)
H15: at (-2.11, 3.19, 1.32)
H16: at (-2.26, 4.30, -0.12)
H17: at (-3.93, 3.54, 0.82)
H18: at (-2.30, 0.12, -1.68)
H19: at (0.09, -0.60, -2.27)
H20: at (0.64, 0.97, -1.33)
H21: at (2.25, -0.79, -1.32)
H22: at (4.28, -1.82, -0.36)
H23: at (4.07, -3.11, 1.84)
H24: at (1.77, -2.84, 3.07)
H25: at (-0.14, -1.64, 2.19)